# Tautomeric equilibria, computed (isolated molecules, 298.15 K, from a machine-learned potential, ±1.9 kJ/mol)

tautomer A,tautomer B,ΔH (A to B) (kJ/mol),ΔG (A to B) (kJ/mol)
CSCOC(O)=C(O)C=O,CSCOC(=O)C(O)C=O,-43,-45
CSCOC(=O)C(=O)CO,CSCOC(=O)C(O)C=O,-6,-4
CSCOC(O)C(=O)C=O,CSCOC(=O)C(O)C=O,-63,-67
CSCOC(=O)C(O)=CO,CSCOC(=O)C(O)C=O,8,8
CN(CS(C)(=O)=O)C(O)=CF,CN(CS(C)(=O)=O)C(=O)CF,-105,-108
C=C(O)OCOS(=O)(=O)O,CC(=O)OCOS(=O)(=O)O,-123,-123
C=C(S)C1CCC1,CC(=S)C1CCC1,-7,-6
CC(S)=C1CCC1,CC(=S)C1CCC1,1,5
S=C1CC=C(c2ccc(Cl)cc2)S1,Sc1ccc(-c2ccc(Cl)cc2)s1,-40,-42
CCC(C=CO)CCCl,CCC(CC=O)CCCl,-33,-32
[N-]=[N+]=NC(O)=Cc1ccc(F)cc1,[N-]=[N+]=NC(=O)Cc1ccc(F)cc1,-69,-70
C=C(O)OCC=Cc1cccc(C=O)c1,CC(=O)OCC=Cc1cccc(C=O)c1,-110,-111
C=C(O)NCC(=N)CO,CC(=O)NCC(N)C=O,-115,-117
CC(O)=NCC(N)C=O,CC(=O)NCC(N)C=O,-48,-53
C=C(O)NCC(N)C=O,CC(=O)NCC(N)C=O,-103,-109
CC(O)=NCC(=N)CO,CC(=O)NCC(N)C=O,-65,-70
C=C(O)OC(=C)C=COC(C)=O,C=C(C=COC(C)=O)OC(C)=O,-101,-103
C=C(O)OC=CC(=C)OC(C)=O,C=C(C=COC(C)=O)OC(C)=O,-108,-110
C=C(O)OC=CC(=C)OC(=C)O,C=C(C=COC(C)=O)OC(C)=O,-216,-220
COC(=O)N1CC(OC)C=C1O,COC(=O)N1CC(OC)CC1=O,-57,-59
CC(O)=C(O)S(C)(=O)=O,CC(=O)C(O)S(C)(=O)=O,-29,-31
CC(O)C(=O)S(C)(=O)=O,CC(=O)C(O)S(C)(=O)=O,-34,-33
C=C(O)C(O)S(C)(=O)=O,CC(=O)C(O)S(C)(=O)=O,-49,-52